Calculated bonds broken and formed (gas phase, 298.15 K, bond dissociation enthalpies in kcal/mol, from a machine-learned potential, ±0.6 kcal/mol):

CS(=O)(=O)c1coc(S(C)(=O)=O)n1 + chlorine, ClCl -> CS(=O)(=O)c1coc(S(=O)(=O)CCl)n1 + hydrogen chloride, Cl; broken C-H in CS(=O)(=O)c1coc(S(C)(=O)=O)n1 105.4, Cl-Cl in chlorine, ClCl 57.8; formed C-Cl in CS(=O)(=O)c1coc(S(=O)(=O)CCl)n1 81.4, H-Cl in hydrogen chloride, Cl 103.0; ΔH 163.2 - 184.4 = -21.2 kcal/mol

CS(=O)(=O)c1nc(C#N)co1 + chlorine, ClCl -> N#Cc1coc(S(=O)(=O)CCl)n1 + hydrogen chloride, Cl; broken C-H in CS(=O)(=O)c1nc(C#N)co1 105.4, Cl-Cl in chlorine, ClCl 57.8; formed C-Cl in N#Cc1coc(S(=O)(=O)CCl)n1 81.5, H-Cl in hydrogen chloride, Cl 103.0; ΔH 163.2 - 184.5 = -21.3 kcal/mol

CS(=O)(=O)c1nc(C2CC2)co1 + methane, C -> Cc1coc(S(C)(=O)=O)n1 + cyclopropane, C1CC1; broken C-C in CS(=O)(=O)c1nc(C2CC2)co1 122.4, C-H in methane, C 104.7; formed C-C in Cc1coc(S(C)(=O)=O)n1 112.9, C-H in cyclopropane, C1CC1 108.7; ΔH 227.1 - 221.6 = 5.5 kcal/mol